# Reaction energies, computed (gas phase, 298.15 K, ±0.04 eV)

reaction	type	reaction enthalpy (eV)
CCc1c[nH]c2cc(Br)ccc12 + ClCl → CCc1c(Cl)[nH]c2cc(Br)ccc12 + Cl	chlorination of the aromatic ring	-1.230
CCc1c[nH]c2cc(Br)ccc12 + ClCl → ClCCc1c[nH]c2cc(Br)ccc12 + Cl	chlorination of a saturated carbon	-1.261
CCc1c[nH]c2cc(C(=O)OC)ccc12 + C → CC + COC(=O)c1ccc2c(C)c[nH]c2c1	exchange of groups with methane	0.106
CCc1c[nH]c2cc(C(=O)OC)ccc12 + ClCl → COC(=O)c1ccc2c(C(C)Cl)c[nH]c2c1 + Cl	chlorination of a saturated carbon	-1.319
CCc1c[nH]c2cc(C(C)(C)C)ccc12 + ClCl → CCc1c(Cl)[nH]c2cc(C(C)(C)C)ccc12 + Cl	chlorination of the aromatic ring	-1.246
CCc1c[nH]c2cc(C(C)(C)C)ccc12 + O[N+](=O)[O-] → CCc1c[nH]c2c([N+](=O)[O-])c(C(C)(C)C)ccc12 + O	nitration of the aromatic ring with nitric acid	-1.081
CCc1c[nH]c2cc(C(C)=O)ccc12 + CO → CCc1c[nH]c2cc(C(C)(O)OC)ccc12	addition of methanol to the carbonyl group	-0.266
CCc1c[nH]c2cc(C(C)=O)ccc12 + CN → CCc1c[nH]c2cc(C(C)=NC)ccc12 + O	imine formation with methylamine	0.062
CCc1c[nH]c2cc(C(C)C)ccc12 + ClCl → CC(C)c1ccc2c(CCCl)c[nH]c2c1 + Cl	chlorination of a saturated carbon	-1.278
CCc1c[nH]c2cc(C(C)C)ccc12 + C → CC + CCc1ccc2c(CC)c[nH]c2c1	exchange of groups with methane	0.167
CCc1c[nH]c2cc(C(F)(F)F)ccc12 + O[N+](=O)[O-] → CCc1c[nH]c2cc(C(F)(F)F)cc([N+](=O)[O-])c12 + O	nitration of the aromatic ring with nitric acid	-1.163
CCc1c[nH]c2cc(C(F)(F)F)ccc12 + ClCl → CCc1c[nH]c2cc(C(F)(F)F)cc(Cl)c12 + Cl	chlorination of the aromatic ring	-1.238
CCc1c[nH]c2cc(C(N)=O)ccc12 + O → CCc1c[nH]c2cc(C(=O)O)ccc12 + N	hydrolysis of the C(=O)-N bond	-0.013
CCc1c[nH]c2cc(C(N)=O)ccc12 + ClCl → CCc1c[nH]c2cc(C(N)=O)cc(Cl)c12 + Cl	chlorination of the aromatic ring	-1.263
CCc1c[nH]c2cc(C)ccc12 + ClCl → CCc1c[nH]c2cc(C)c(Cl)cc12 + Cl	chlorination of the aromatic ring	-1.309
CCc1c[nH]c2cc(C)ccc12 + ClCl → Cc1ccc2c(CCCl)c[nH]c2c1 + Cl	chlorination of a saturated carbon	-1.279